Calculated enthalpies of isomers (gas phase, 298.15 K)

C5H8O3 (±0.8 kJ/mol):

isomer	ΔH relative to the lowest isomer listed (kJ/mol)
COC(=O)C/C=C\O	0
COC(=O)C/C=C/O	8

C7H12O2 (±0.8 kJ/mol):

isomer	ΔH relative to the lowest isomer listed (kJ/mol)
O[C@H]1CO[C@@H](C2CC2)C1	0
O[C@H]1CO[C@H](C2CC2)C1	1

C3H8O2S2 (±1.4 kJ/mol):

isomer	ΔH relative to the lowest isomer listed (kJ/mol)
C[S@](=O)CSCO	48
CSCS(C)(=O)=O	4
CS(=O)(=O)CCS	0
SCOCOCS	60

C7H13BrO2Si (±2 kJ/mol):

isomer	ΔH relative to the lowest isomer listed (kJ/mol)
C[Si](C)(C)COC(=O)/C=C/Br	52
C[Si](C)(C)CC(=O)/C=C(\O)Br	0
C[Si](C)(C)/C=C/C(=O)OCBr	38

C5H5F2NO2 (±0.8 kJ/mol):

isomer	ΔH relative to the lowest isomer listed (kJ/mol)
C=C(/C=C/C(F)F)[N+](=O)[O-]	0
C=C(/C=C\C(F)F)[N+](=O)[O-]	5

C5H8N2O2 (±1.7 kJ/mol):

isomer	ΔH relative to the lowest isomer listed (kJ/mol)
[N-]=[N+]=CC(=O)CCCO	0
NCCC#CC[N+](=O)[O-]	276

C8H14FNO (±0.9 kJ/mol):

isomer	ΔH relative to the lowest isomer listed (kJ/mol)
C=C[C@H](CF)OC/C=C\CN	5
C=C[C@H](CF)OC/C=C/CN	0

C9H17F2NO (±2 kJ/mol):

isomer	ΔH relative to the lowest isomer listed (kJ/mol)
NC[C@]1(CCO)CC[C@H](C(F)F)C1	0
C[C@H](OC1(C(F)F)CCC1)N(C)C	137
CO/C(CC(C)(C)C)=N/CC(F)F	28